Conformers, calculated (isolated molecules, atoms numbered as in the SMILES, hydrogens last, machine-learned potential, ±0.1 kcal/mol)

CC#C[C@@H]1O[C@@H]1[C@@H]1CO1:

conformer: shape, ΔE (kcal/mol)
1: O5-C6-C7-C8 -133°, 0.00
2: O5-C6-C7-C8 36°, 0.19

CC#C[C@@H]1O[C@@H]1[C@H]1CO1:

1: O5-C6-C7-C8 108°, 0.00
2: O5-C6-C7-C8 -4°, 0.52